**Tautomers (calculated, gas phase, 298.15 K, ±1.4 to 3 kJ/mol)**

tautomer A: tautomer B, ΔH (A to B) (kJ/mol), ΔG (A to B) (kJ/mol)
- C=C(O)COc1cccc(Cl)c1: CC(=O)COc1cccc(Cl)c1, -47.2, -49.2
- CC(O)=COc1cccc(Cl)c1: CC(=O)COc1cccc(Cl)c1, -30.3, -30.7
- CC=C1NC(C(N)=O)=CS1: CCc1nc(C(N)=O)cs1, -97.2, -94.4
- CCc1nc(C(=N)O)cs1: CCc1nc(C(N)=O)cs1, -52.6, -54.4
- CC=C1NC(C(=N)O)=CS1: CCc1nc(C(N)=O)cs1, -152.6, -151.6
- CCc1cc(N)n[nH]1: CCc1cc(N)[nH]n1, 8.5, 7.3
- CCC1=NNC(=N)C1: CCc1cc(N)[nH]n1, -46.0, -47.8
- CCC1=NN=C(N)C1: CCc1cc(N)[nH]n1, -46.4, -48.2
- CCc1cc(=N)[nH][nH]1: CCc1cc(N)[nH]n1, -74.5, -77.8
- C=C(O)OC=CN(C)CCc1ccccc1: CC(=O)OC=CN(C)CCc1ccccc1, -104.8, -109.6
- N=C(O)C=CC=O: NC(=O)C=CC=O, -43.4, -47.4
- CC(C)C=C(O)C=CN(C)C: CC(C)CC(=O)C=CN(C)C, -56.9, -58.0
- OC(O)=NOC(F)(F)F: O=C(O)NOC(F)(F)F, -35.0, -34.9
- C=C(O)OCN=CCF: CC(=O)OCN=CCF, -104.5, -108.9
- C=NC(O)=CC#N: C=NC(=O)CC#N, -23.4, -27.6
- CSC(C)C=[N+]([O-])O: CSC(C)C[N+](=O)[O-], -45.0, -45.5
- CN(C)c1cc(O)oc1O: CN(C)C1CC(=O)OC1=O, -145.6, -138.5
- CN(C)C1=C(O)OC(=O)C1: CN(C)C1CC(=O)OC1=O, -81.2, -78.5
- CN(C)C1C=C(O)OC1=O: CN(C)C1CC(=O)OC1=O, -85.7, -84.0